Distorted molecules, calculated positions (Å) and forces (eV/Å, ±0.009). Atoms in the order of the SMILES, hydrogens last

## CSC[C@@](N)(O)c1ccc(F)cc1

Energy above the relaxed shape: 0.233 eV

atom x y z Fx Fy Fz
C1 2.314 0.801 0.898 -0.034 0.033 0.015
S2 2.267 1.338 -0.824 -0.035 -0.018 -0.004
C3 0.532 1.793 -1.022 -0.330 0.073 -0.089
C4 -0.400 0.628 -1.398 -0.905 -0.354 -0.107
N5 -1.735 1.140 -1.735 4.399 4.448 0.343
O6 0.129 -0.032 -2.538 0.030 0.028 0.022
C7 -0.577 -0.335 -0.234 0.105 -0.068 0.048
C8 -1.212 0.102 0.930 -0.003 0.011 0.012
C9 -1.336 -0.734 2.032 0.006 0.014 -0.016
C10 -0.817 -2.015 1.949 -0.007 -0.003 0.012
F11 -0.931 -2.828 3.012 0.003 -0.005 0.004
C12 -0.199 -2.487 0.808 -0.007 0.021 -0.020
C13 -0.084 -1.635 -0.288 -0.016 0.003 0.053
H14 3.364 0.655 1.140 0.026 -0.004 -0.002
H15 1.909 1.581 1.539 0.008 -0.017 -0.016
H16 1.773 -0.127 1.053 -0.005 -0.013 0.002
H17 0.512 2.511 -1.843 0.008 0.022 0.006
H18 0.178 2.291 -0.121 0.009 0.008 0.000
H19 -2.343 0.457 -1.916 -2.750 -3.366 -1.009
H20 -1.595 1.756 -2.561 -0.544 -0.770 0.772
H21 1.080 -0.124 -2.395 0.024 0.002 -0.004
H22 -1.620 1.102 0.967 0.001 -0.015 0.005
H23 -1.824 -0.410 2.939 -0.002 -0.003 -0.001
H24 0.179 -3.497 0.782 0.007 -0.018 0.000
H25 0.385 -1.989 -1.192 0.014 -0.011 -0.023

## C/N=C(\CC(=O)OC)OC(F)(F)F

Energy above the relaxed shape: 8.897 eV

atom x y z Fx Fy Fz
C1 -2.308 0.795 0.558 0.177 5.869 2.569
N2 -1.970 -0.379 0.118 2.352 -6.626 -4.370
C3 -0.769 -0.837 -0.010 -4.378 8.635 6.860
C4 0.360 -0.150 1.008 4.636 -13.847 -22.593
C5 1.128 0.661 0.162 2.393 2.592 1.513
O6 0.590 1.243 -0.714 0.319 1.310 -2.614
O7 2.371 0.905 0.664 0.127 -1.241 -0.186
C8 3.258 1.854 0.044 -16.439 0.023 -11.308
O9 -0.464 -1.920 -0.478 1.304 -8.285 -4.662
C10 -1.349 -2.734 -1.455 -5.435 7.394 5.366
F11 -1.806 -1.754 -2.359 1.392 -3.593 1.195
F12 -0.697 -3.698 -1.756 2.155 -2.850 -2.398
F13 -2.543 -3.207 -0.710 3.309 1.353 -2.296
H14 -2.504 1.564 -0.249 0.115 -0.807 0.874
H15 -3.147 0.699 1.202 -1.331 0.174 0.191
H16 -1.555 1.216 1.291 -0.174 0.325 -0.710
H17 0.933 -1.283 1.169 -0.699 3.101 -0.271
H18 0.207 0.017 1.779 -5.383 5.827 21.915
H19 3.225 1.687 -1.168 0.785 0.005 2.988
H20 3.998 1.811 0.463 14.292 -0.658 7.622
H21 2.670 2.742 0.095 0.482 1.299 0.319

## C#CC/C=C/c1cccc(C(C)C)c1

Energy above the relaxed shape: 5.553 eV

atom x y z Fx Fy Fz
C1 -2.313 -4.201 1.581 8.612 -0.557 -0.424
C2 -1.021 -4.298 1.519 -22.423 1.183 0.521
C3 0.198 -4.271 1.501 11.968 1.971 -6.892
C4 0.935 -3.033 0.965 -3.760 2.554 -1.257
C5 0.127 -1.909 0.565 8.147 -1.413 -0.279
C6 0.860 -0.661 -0.010 -4.900 -1.237 1.645
C7 2.103 -0.617 -0.463 1.707 2.067 -0.763
C8 2.652 0.531 -0.936 -0.837 5.284 -1.052
C9 1.863 1.813 -1.045 -2.079 -2.982 1.965
C10 0.476 1.800 -0.539 2.115 -3.340 -1.237
C11 -0.525 2.919 -0.711 1.513 -0.526 -2.616
C12 -1.714 2.534 -1.785 -2.206 3.437 9.971
C13 -0.968 3.387 0.675 4.076 -1.878 -0.795
C14 0.070 0.487 -0.090 -1.433 1.271 0.042
H15 -3.335 -4.183 1.611 -1.786 -0.038 0.048
H16 0.489 -5.118 0.920 0.924 -0.811 -0.860
H17 0.523 -4.485 2.350 3.377 -1.673 7.614
H18 2.009 -3.112 0.784 -0.419 0.288 0.267
H19 -0.881 -1.864 0.589 -3.061 -0.167 0.444
H20 2.776 -1.354 -0.516 1.839 -3.346 0.260
H21 3.701 0.624 -1.241 -0.497 -0.424 0.018
H22 2.174 2.744 -1.458 0.842 0.274 -0.303
H23 0.128 3.643 -1.262 -0.866 0.236 0.615
H24 -2.343 1.794 -1.217 0.408 0.472 -1.022
H25 -1.426 2.255 -2.640 2.409 -2.232 -6.351
H26 -2.295 3.498 -1.807 0.279 -1.035 -0.400
H27 -1.423 2.493 1.038 -0.779 -0.091 1.088
H28 0.042 3.590 1.240 -2.308 -0.088 -0.718
H29 -1.558 4.195 0.498 -1.880 2.336 0.506
H30 -1.010 0.314 0.158 1.018 0.464 -0.039

## CC(=O)O/C=C/Br

Energy above the relaxed shape: 4.654 eV

atom x y z Fx Fy Fz
C1 0.953 -1.706 1.235 2.165 4.622 0.698
C2 0.207 -1.000 -0.183 10.860 10.452 19.690
O3 -0.203 -1.767 -0.741 -10.328 -14.202 -15.902
O4 0.133 0.306 0.142 -1.154 1.699 -1.880
C5 -0.657 0.975 -0.788 1.962 -0.066 1.517
C6 -0.699 2.236 -0.997 0.120 3.071 2.404
Br7 -1.767 3.189 -2.172 -0.056 -0.174 -0.339
H8 0.981 -2.832 1.172 0.259 1.567 0.079
H9 0.573 -1.227 2.249 -0.060 -1.436 -2.113
H10 1.996 -1.028 1.269 -1.852 -2.673 -0.212
H11 -1.011 0.415 -1.493 -2.359 -3.892 -3.697
H12 -0.335 2.780 -0.145 0.443 1.033 -0.245

## O=[N+]([O-])C=C=CC[N+](=O)[O-]

Energy above the relaxed shape: 5.079 eV

atom x y z Fx Fy Fz
O1 -0.921 -4.115 0.229 1.675 4.938 2.550
N2 -0.613 -2.909 0.740 -3.944 0.501 -0.187
O3 -1.185 -2.278 1.720 1.805 -3.199 -2.467
C4 0.096 -1.822 -0.242 -3.633 -23.416 -6.068
C5 0.424 -0.800 0.043 4.556 21.392 5.572
C6 0.591 0.522 0.361 6.993 -6.919 2.137
C7 -0.168 1.518 -0.056 -11.229 6.232 -1.560
N8 0.415 2.715 -0.858 -1.929 -2.894 0.238
O9 -0.211 3.311 -1.708 0.048 -0.067 0.466
O10 1.531 2.835 -0.499 3.417 1.918 0.083
H11 0.491 -2.609 -1.030 -0.941 2.190 1.018
H12 1.615 0.701 0.852 -1.740 0.084 -0.550
H13 -0.864 2.179 0.812 2.421 -1.777 -1.781
H14 -1.170 1.104 -0.592 2.503 1.020 0.548

## O=C=C(O)Cc1ccncc1

Energy above the relaxed shape: 1.637 eV

atom x y z Fx Fy Fz
O1 -3.906 0.252 -1.602 -19.812 6.936 -2.588
C2 -2.944 -0.086 -1.479 24.315 -8.480 3.106
C3 -1.565 -0.544 -1.337 -4.022 1.441 -0.476
O4 -1.328 -1.907 -1.228 -0.212 0.112 -0.048
C5 -0.403 0.399 -1.377 -0.372 -0.086 -0.040
C6 0.406 0.330 -0.104 0.027 0.042 -0.017
C7 1.735 -0.074 -0.108 0.024 0.005 0.019
C8 2.429 -0.137 1.097 -0.003 -0.015 0.002
N9 1.895 0.168 2.279 0.003 0.009 0.026
C10 0.614 0.555 2.276 -0.008 -0.005 -0.054
C11 -0.162 0.646 1.128 0.033 0.007 0.058
H12 -1.055 -2.090 -0.324 -0.056 -0.006 0.020
H13 -0.770 1.417 -1.526 0.013 0.023 0.002
H14 0.235 0.151 -2.227 0.073 0.026 -0.004
H15 2.229 -0.340 -1.033 -0.011 0.002 -0.001
H16 3.465 -0.453 1.111 0.002 0.001 -0.002
H17 0.191 0.802 3.240 0.001 0.002 0.008
H18 -1.197 0.956 1.195 0.003 -0.013 -0.011

## CS[C@@H]1N[C@@H]1Cl

Energy above the relaxed shape: 0.527 eV

atom x y z Fx Fy Fz
C1 -0.688 -0.220 -1.994 -3.233 -0.895 0.760
S2 0.393 -0.992 -0.774 -0.150 0.051 -0.075
C3 -0.226 -0.153 0.654 0.033 0.027 0.031
N4 0.310 1.168 1.067 -0.012 -0.008 -0.007
C5 0.628 -0.010 1.848 0.002 -0.008 0.025
Cl6 2.258 -0.652 1.848 -0.006 0.004 -0.005
H7 -1.939 -0.510 -1.760 3.746 0.937 -0.765
H8 -0.405 -0.625 -2.962 -0.178 -0.071 0.017
H9 -0.550 0.858 -2.005 -0.205 -0.024 0.065
H10 -1.294 -0.252 0.807 -0.010 -0.015 -0.034
H11 1.102 1.392 0.472 0.006 0.002 0.002
H12 0.202 -0.052 2.839 0.007 0.000 -0.015

## COC(=O)c1ccc([Si](C)(C)C)s1

Energy above the relaxed shape: 5.895 eV

atom x y z Fx Fy Fz
C1 -1.905 5.039 0.084 -1.034 -6.668 7.634
O2 -1.211 3.544 -0.080 -1.804 1.514 2.325
C3 -1.637 2.733 0.935 -3.767 3.304 4.765
O4 -2.422 3.123 2.019 3.906 -1.322 -5.928
C5 -1.229 1.387 0.901 2.650 1.105 -3.116
C6 -1.352 0.389 1.782 -4.230 -0.972 3.381
C7 -0.736 -0.777 1.451 3.430 0.699 -4.140
C8 0.143 -0.546 0.170 -1.039 -7.398 4.694
Si9 1.147 -2.055 -0.650 0.571 6.926 -2.767
C10 1.040 -3.413 0.345 -3.069 -6.768 -0.819
C11 0.445 -2.101 -2.415 -4.319 2.060 3.782
C12 2.953 -1.218 -0.745 -4.946 -0.068 -6.553
S13 0.004 0.883 -0.390 -2.167 5.207 -0.258
H14 -1.618 5.495 1.045 -0.228 -0.687 -0.299
H15 -2.901 4.749 0.042 -1.684 0.248 -0.247
H16 -1.482 5.462 -0.607 3.833 4.456 -7.655
H17 -2.234 0.436 2.635 2.703 0.128 -2.093
H18 -0.712 -1.693 1.958 -0.145 -0.958 0.601
H19 -0.025 -3.951 0.353 1.674 1.721 0.282
H20 1.499 -4.304 -0.182 0.306 0.994 0.418
H21 1.404 -3.422 1.301 0.893 0.250 2.369
H22 0.984 -2.689 -2.983 2.525 -3.091 -3.115
H23 0.447 -1.081 -2.824 -0.051 -0.301 0.221
H24 -0.665 -2.475 -2.349 2.003 0.670 -0.351
H25 3.559 -1.889 -1.256 1.495 -0.864 -0.909
H26 2.842 -0.221 -1.263 0.254 -1.175 0.538
H27 3.150 -1.131 0.172 2.236 0.989 7.242